**Bond lengths and angles of COC(=O)C/N=C/OC(F)(F)F, calculated (gas phase, atoms numbered as in the SMILES, hydrogens last)**

| bond | length (Å) |
| --- | --- |
| C1-O2 | 1.435 |
| O2-C3 | 1.337 |
| C3=O4 | 1.202 |
| C3-C5 | 1.517 |
| C5-N6 | 1.447 |
| N6=C7 | 1.252 |
| C7-O8 | 1.369 |
| O8-C9 | 1.366 |
| C9-F10 | 1.322 |
| C9-F11 | 1.323 |
| C9-F12 | 1.324 |
| C1-H13 | 1.087 |
| C1-H14 | 1.083 |
| C1-H15 | 1.086 |
| C5-H16 | 1.085 |
| C5-H17 | 1.095 |
| C7-H18 | 1.085 |

| angle | value (degrees) |
| --- | --- |
| C1-O2-C3 | 114.4 |
| O2-C3-O4 | 124.4 |
| O2-C3-C5 | 110.6 |
| O4-C3-C5 | 125.0 |
| C3-C5-N6 | 112.0 |
| C5-N6-C7 | 116.3 |
| N6-C7-O8 | 123.3 |
| C7-O8-C9 | 119.3 |
| O8-C9-F10 | 112.5 |
| O8-C9-F11 | 106.2 |
| O8-C9-F12 | 112.3 |
| F10-C9-F11 | 108.4 |
| F10-C9-F12 | 108.8 |
| F11-C9-F12 | 108.3 |